**Geometry (calculated, gas phase, Å, at the energy minimum)**

Cc1ccc([C@@H]2C=C(C(C)C)C2)cc1, C14H18

32
Cc1ccc([C@@H]2C=C(C(C)C)C2)cc1 C14H18
C -0.124 1.434 0.057
H -0.261 -0.574 1.844
C 1.079 0.812 0.705
C -3.644 3.201 -1.739
H -3.951 2.658 -2.631
C -2.152 1.226 -1.252
C 0.674 -3.517 1.059
H 0.924 -4.571 1.179
H -3.473 4.240 -2.014
C -2.412 2.592 -1.130
H -4.478 3.178 -1.036
C -1.027 0.657 -0.670
H 3.682 -2.545 -0.379
H 0.308 3.422 0.730
H 2.542 -2.815 1.817
H 2.344 -0.218 -1.024
C 2.762 -3.122 -0.292
C -0.382 2.797 0.177
H -1.683 4.431 -0.307
H 3.026 -4.176 -0.211
H 2.190 -2.987 -1.211
H 1.225 -0.170 2.737
H 0.090 -3.205 1.924
C 1.942 -2.676 0.910
C 0.797 -0.332 1.746
C 1.593 -1.230 0.818
H -0.838 -0.404 -0.787
C 1.823 -0.256 -0.076
H -2.836 0.603 -1.815
H 1.723 1.594 1.110
C -1.508 3.368 -0.410
H 0.047 -3.414 0.172

Rotational constants (GHz): 1.751, 0.305, 0.285

CN(C)[C@@H]1C(=O)OC[C@H]1c1ccc([N+](=O)[O-])cc1, C12H14N2O4

32
CN(C)[C@@H]1C(=O)OC[C@H]1c1ccc([N+](=O)[O-])cc1 C12H14N2O4
H -0.560 2.609 1.906
C 2.796 0.944 -2.004
H 2.066 -0.880 -2.844
C -1.640 -0.272 2.490
H 3.350 2.763 -1.032
H -1.415 1.217 0.140
C -1.646 -2.842 0.640
H -3.477 -1.617 -0.766
C -0.935 -0.599 1.168
O 4.052 0.100 -3.741
C 1.907 -0.115 -2.102
H -2.180 -3.035 1.575
C 2.637 1.955 -1.072
C -0.359 1.544 1.968
H 0.645 1.388 2.370
O -1.312 0.982 2.882
C -0.549 0.791 0.653
H -0.016 -1.133 1.431
O -2.391 -0.964 3.112
H -2.101 -3.433 -0.153
O 4.715 1.937 -2.804
H -0.611 -3.162 0.753
H -3.062 0.034 -0.335
C 0.826 -0.159 -1.233
H 0.111 -0.968 -1.292
H -3.677 -1.074 0.910
N 3.942 0.998 -2.920
C 1.550 1.895 -0.209
N -1.678 -1.436 0.250
C 0.637 0.840 -0.274
C -3.047 -0.996 0.017
H 1.422 2.686 0.516

Rotational constants (GHz): 0.986, 0.201, 0.176

N#Cc1ccnc2cnncc12, C8H4N4

16
N#Cc1ccnc2cnncc12 C8H4N4
C 0.904 1.434 -1.091
C -0.068 0.470 -1.216
C 0.358 -0.105 1.084
H 1.160 2.073 -1.922
H -1.925 -1.604 -0.925
N -0.872 -1.875 2.163
H 2.336 2.332 0.252
N -1.577 -2.099 1.013
N -1.343 0.118 -3.445
C -0.362 -0.338 -0.091
C 0.037 -0.935 2.191
C -1.333 -1.373 -0.047
C -0.770 0.281 -2.452
C 1.568 1.577 0.148
H 0.567 -0.797 3.124
N 1.320 0.844 1.212

Rotational constants (GHz): 1.537, 0.968, 0.594